Computed reaction thermochemistry (gas phase, 298.15 K, machine-learned potential, ±0.02 eV)

reaction,ΔH (eV),ΔG (eV),log10 K
O=P(O)(O)CCO + C = CCP(=O)(O)O + CO,0.318,0.167,-2.8
O=P(O)(O)CCO = O=CCP(=O)(O)O + [H][H],0.829,0.434,-7.3